**Conformers (calculated, gas phase, atoms numbered as in the SMILES, hydrogens last, ±0.4 kJ/mol)**

C=C/C=C(\CC#N)C(=O)S(C)(=O)=O:

conformer  shape                                                                      energy above the lowest (kJ/mol)
1          C1-C2-C3-C4 179°; C3-C4-C5-C6 68°; C3-C4-C8-O9 -178°; C4-C8-S10-C11 -180°  0.00
2          C1-C2-C3-C4 179°; C3-C4-C5-C6 73°; C3-C4-C8-O9 2°; C4-C8-S10-C11 175°      8.99

CP(C)[C@@H]1C=C1C(F)F:

conformer  shape                                energy above the lowest (kJ/mol)
1          C1-P2-C4-C5 -109°; C5-C6-C7-F8 116°  0.00
2          C1-P2-C4-C5 38°; C5-C6-C7-F8 120°    0.54
3          C1-P2-C4-C5 162°; C5-C6-C7-F8 129°   1.21
4          C1-P2-C4-C5 -74°; C5-C6-C7-F8 -120°  3.43
5          C1-P2-C4-C5 39°; C5-C6-C7-F8 128°    4.88

OCc1c[nH]c2cc(Cc3ccccc3)ccc12:

conformer  shape                                                                       energy above the lowest (kJ/mol)
1          H19-O1-C2-C3 -46°; O1-C2-C3-C4 119°; C7-C8-C9-C10 120°; C8-C9-C10-C11 130°  0.00
2          H19-O1-C2-C3 -46°; O1-C2-C3-C4 120°; C7-C8-C9-C10 -118°; C8-C9-C10-C11 64°  0.25
3          H19-O1-C2-C3 -46°; O1-C2-C3-C4 119°; C7-C8-C9-C10 63°; C8-C9-C10-C11 -136°  0.63
4          H19-O1-C2-C3 -42°; O1-C2-C3-C4 -99°; C7-C8-C9-C10 124°; C8-C9-C10-C11 129°  2.91
5          H19-O1-C2-C3 48°; O1-C2-C3-C4 55°; C7-C8-C9-C10 27°; C8-C9-C10-C11 72°      5.30